Proton affinities of O=C(O)C1CCCC(Cc2ccccc2)N1 (calculated, isolated molecules, 298.15 K, machine-learned potential, ±3 kJ/mol)

ion formed: atom; proton affinity (kJ/mol)
O=C(O)C1CCCC(Cc2ccccc2)[NH2+]1: N; 966